## Bond dissociation enthalpies of COOc1ncccc1[N+](=O)[O-] (calculated, isolated molecules, 298.15 K, some bonds left out, ±0.02 eV)

bond	radicals formed	bond dissociation enthalpy (eV)
C-O	methyl radical ([CH3]) + [O]Oc1ncccc1[N+](=O)[O-]	3.189
O-O	methoxy radical (C[O]) + [O]c1ncccc1[N+](=O)[O-]	1.034
C-O	CO[O] + O=[N+]([O-])c1[c]nccc1	3.395
C-H	COOc1n[c]ccc1[N+](=O)[O-] + hydrogen atom ([H])	4.703
C-H	COOc1nc[c]cc1[N+](=O)[O-] + hydrogen atom ([H])	5.003
C-H	COOc1ncc[c]c1[N+](=O)[O-] + hydrogen atom ([H])	5.005
C-N	COOc1[c]cccn1 + O=[N+][O-]	2.916